Reaction thermochemistry, computed (isolated molecules, 298.15 K, ±0.5 kcal/mol):

reaction: type, reaction enthalpy (kcal/mol), ΔG (kcal/mol)
- O=C(O)C1CCC1=O → O=C1CCC1 + carbon dioxide (O=C=O): loss of carbon dioxide, -6.7, -17.2